A distorted molecule: computed positions (Å) and forces (meV/Å, ±9); atoms in the order of the SMILES, hydrogens last

C=CC/C=C(/C1CC1)[Si](C)(C)C

Energy above the relaxed shape: 1263 meV

{"atoms": ["C", "C", "C", "C", "C", "C", "C", "C", "Si", "C", "C", "C", "H", "H", "H", "H", "H", "H", "H", "H", "H", "H", "H", "H", "H", "H", "H", "H", "H", "H", "H", "H"],
 "positions": [[2.815, 1.744, -0.678], [1.942, 2.365, -1.293], [0.518, 2.127, -0.863], [0.392, 1.393, 0.437], [-0.033, 0.132, 0.612], [-0.127, -0.439, 1.993], [-1.46, -0.477, 2.695], [-0.36, 0.417, 3.203], [-0.553, -1.015, -0.792], [-0.82, -2.722, -0.075], [-2.164, -0.43, -1.545], [0.774, -1.145, -2.104], [4.005, 1.998, -1.122], [2.92, 1.086, 0.068], [2.077, 3.056, -2.117], [0.024, 3.099, -0.771], [-0.009, 1.604, -1.664], [0.703, 1.964, 1.31], [0.484, -1.317, 2.161], [-2.288, 0.004, 2.195], [-1.715, -1.357, 3.268], [0.134, 0.139, 4.122], [-0.482, 1.479, 3.058], [-1.147, -3.412, -0.855], [0.101, -3.12, 0.353], [-1.577, -2.713, 0.709], [-2.077, 0.562, -1.987], [-2.946, -0.387, -0.784], [-2.496, -1.118, -2.326], [1.697, -1.533, -1.672], [1.01, -0.19, -2.57], [0.457, -1.835, -2.889]],
 "forces": [[10537.0, 442.0, -1794.0], [-5948.0, 2370.0, -2033.0], [-758.0, 327.0, -305.0], [-66.0, 20.0, -36.0], [4.0, 13.0, 11.0], [5.0, 19.0, -38.0], [-26.0, -39.0, 36.0], [24.0, -4.0, 41.0], [-11.0, 14.0, 19.0], [-3.0, 10.0, 4.0], [-19.0, -31.0, -3.0], [7.0, -9.0, 18.0], [-3176.0, -805.0, 1332.0], [-723.0, -2210.0, 2646.0], [312.0, -153.0, 142.0], [-101.0, -9.0, 26.0], [-64.0, 3.0, 22.0], [-3.0, -2.0, -7.0], [9.0, -23.0, 2.0], [-5.0, 3.0, -8.0], [5.0, 31.0, -18.0], [-13.0, 0.0, -19.0], [-7.0, 14.0, -6.0], [1.0, 1.0, -3.0], [-2.0, -9.0, 3.0], [7.0, -2.0, -11.0], [4.0, 15.0, 0.0], [10.0, 2.0, -9.0], [5.0, 8.0, 11.0], [-2.0, -4.0, -5.0], [-2.0, 13.0, -13.0], [1.0, -5.0, -3.0]]}